## Reaction enthalpies from bond strengths, computed (isolated molecules, 298.15 K, bond dissociation enthalpies in kJ/mol, from a machine-learned potential, ±2 kJ/mol)

O=C(O)c1cc2cccc(F)c2[nH]1 + methane (C) → acetic acid (CC(=O)O) + Fc1cccc2cc[nH]c12
Broken: C-C in O=C(O)c1cc2cccc(F)c2[nH]1 482.5, C-H in methane (C) 438.0
Formed: C-C in acetic acid (CC(=O)O) 392.3, C-H in Fc1cccc2cc[nH]c12 499.7
ΔH = 920.5 - 892.0 = 28.5 kJ/mol